Calculated reaction enthalpies from bond strengths (gas phase, 298.15 K, bond dissociation enthalpies in kcal/mol, ±0.5 kcal/mol)

O=C(O)CC1CCN=N1 + N (ammonia) → NCC1CCN=N1 + O=CO (formic acid); broken C-C in O=C(O)CC1CCN=N1 93.4, N-H in N (ammonia) 107.2; formed C-N in NCC1CCN=N1 87.5, C-H in O=CO (formic acid) 98.4; ΔH 200.6 - 185.9 = 14.7 kcal/mol

CC(=O)c1coc(C(C)=O)n1 + C (methane) → CC (ethane) + CC(=O)c1nc(C=O)co1; broken C-C in CC(=O)c1coc(C(C)=O)n1 88.3, C-H in C (methane) 104.7; formed C-C in CC (ethane) 90.0, C-H in CC(=O)c1nc(C=O)co1 92.1; ΔH 193.0 - 182.1 = 10.9 kcal/mol

COC(=O)c1cccc(C(=O)NCCl)c1 + S (hydrogen sulfide) → O=C(NCCl)c1cccc(S)c1 + COC=O (methyl formate); broken C-C in COC(=O)c1cccc(C(=O)NCCl)c1 108.2, S-H in S (hydrogen sulfide) 90.9; formed C-S in O=C(NCCl)c1cccc(S)c1 88.0, C-H in COC=O (methyl formate) 99.4; ΔH 199.1 - 187.4 = 11.7 kcal/mol

C#CCS(=O)(=O)NCN(C)C + Br (hydrogen bromide) → CN(C)CNS(=O)(=O)CBr + C#C (acetylene); broken C-C in C#CCS(=O)(=O)NCN(C)C 125.2, Br-H in Br (hydrogen bromide) 87.2; formed C-Br in CN(C)CNS(=O)(=O)CBr 69.1, C-H in C#C (acetylene) 133.2; ΔH 212.4 - 202.3 = 10.1 kcal/mol

CS(=O)(=O)CC(=O)C=CO + F (hydrogen fluoride) → CS(=O)(=O)CC(=O)C=CF + O (water); broken C-O in CS(=O)(=O)CC(=O)C=CO 119.4, F-H in F (hydrogen fluoride) 136.3; formed C-F in CS(=O)(=O)CC(=O)C=CF 123.5, O-H in O (water) 118.6; ΔH 255.7 - 242.1 = 13.6 kcal/mol